Relaxed molecules, calculated positions (Å). Atoms in the order of the SMILES, hydrogens last

C=NC(=O)CC#N

Bonds of each atom but hydrogen, with their lengths:
C1: N2 1.269, H8 1.089, H9 1.082
N2: C1 1.269, C3 1.400
C3: N2 1.400, O4 1.204, C5 1.526
O4: C3 1.204
C5: C3 1.526, C6 1.459, H10 1.089, H11 1.086
C6: C5 1.459, N7 1.156
N7: C6 1.156

Double bonds: C1=N2, C3=O4
Triple bond: C6#N7

11
C=NC(=O)CC#N
C -1.765 -0.781 0.336
N -1.223 0.201 -0.257
C -0.152 0.863 0.354
O -0.262 1.578 1.316
C 1.167 0.704 -0.397
C 1.502 -0.702 -0.597
N 1.741 -1.826 -0.727
H -1.415 -1.156 1.297
H -2.611 -1.269 -0.130
H 1.071 1.186 -1.369
H 1.946 1.201 0.174

NC(=O)/C=C/C=C/[C@H]1CO1

Bonds of each atom but hydrogen, with their lengths:
N1: C2 1.363, H11 1.002, H12 1.003
C2: N1 1.363, O3 1.217, C4 1.484
O3: C2 1.217
C4: C2 1.484, C5 1.340, H13 1.084
C5: C4 1.340, C6 1.447, H14 1.084
C6: C5 1.447, C7 1.340, H15 1.085
C7: C6 1.340, C8 1.468, H16 1.085
C8: C7 1.468, C9 1.467, O10 1.437, H17 1.084
C9: C8 1.467, O10 1.425, H18 1.083, H19 1.082
O10: C8 1.437, C9 1.425

Double bonds: C2=O3, C4=C5, C6=C7

19
NC(=O)/C=C/C=C/[C@H]1CO1
N 1.650 -0.327 -4.113
C 1.778 0.081 -2.819
O 2.793 0.609 -2.404
C 0.581 -0.160 -1.975
C 0.588 0.187 -0.681
C -0.527 -0.019 0.218
C -0.495 0.328 1.512
C -1.613 0.096 2.434
C -1.379 -0.103 3.868
O -1.872 1.143 3.384
H 0.847 -0.836 -4.428
H 2.448 -0.246 -4.715
H -0.292 -0.621 -2.422
H 1.488 0.647 -0.288
H -1.421 -0.481 -0.188
H 0.385 0.806 1.929
H -2.508 -0.337 2.002
H -0.363 -0.079 4.242
H -2.086 -0.687 4.443

CC[C@H]1CC[C@@H]1P(C)C

Bonds of each atom but hydrogen, with their lengths:
C1: C2 1.523, H10 1.090, H11 1.091, H12 1.088
C2: C1 1.523, C3 1.513, H13 1.094, H14 1.094
C3: C2 1.513, C4 1.545, C6 1.551, H15 1.095
C4: C3 1.545, C5 1.544, H16 1.088, H17 1.091
C5: C4 1.544, C6 1.549, H18 1.089, H19 1.091
C6: C3 1.551, C5 1.549, P7 1.831, H20 1.095
P7: C6 1.831, C8 1.839, C9 1.839
C8: P7 1.839, H21 1.091, H22 1.090, H23 1.089
C9: P7 1.839, H24 1.090, H25 1.089, H26 1.092

26
CC[C@H]1CC[C@@H]1P(C)C
C -0.311 2.318 -2.389
C 0.356 1.299 -1.474
C -0.647 0.593 -0.589
C -1.691 -0.333 -1.253
C -1.540 -1.294 -0.054
C -0.184 -0.616 0.266
P 0.227 -0.351 2.030
C 1.934 0.312 1.861
C 0.637 -2.086 2.481
H -1.043 1.835 -3.037
H -0.836 3.075 -1.804
H 0.415 2.825 -3.022
H 1.111 1.793 -0.856
H 0.885 0.552 -2.073
H -1.155 1.319 0.054
H -2.680 0.071 -1.461
H -1.285 -0.774 -2.165
H -1.531 -2.364 -0.254
H -2.276 -1.081 0.722
H 0.631 -1.139 -0.246
H 2.543 -0.298 1.192
H 2.408 0.341 2.842
H 1.899 1.331 1.478
H -0.274 -2.685 2.482
H 1.059 -2.114 3.484
H 1.350 -2.528 1.782

Oc1ccn[nH]1

Bonds of each atom but hydrogen, with their lengths:
O1: C2 1.349, H7 0.958
C2: O1 1.349, C3 1.375, N6 1.344
C3: C2 1.375, C4 1.413, H8 1.075
C4: C3 1.413, N5 1.325, H9 1.076
N5: C4 1.325, N6 1.356
N6: C2 1.344, N5 1.356, H10 1.002

Aromatic bonds: C2:C3, C2:N6, C3:C4, C4:N5, N5:N6

10
Oc1ccn[nH]1
O -0.067 -0.324 2.018
C 0.014 -0.104 0.690
C -0.897 -0.127 -0.340
C -0.120 0.201 -1.474
N 1.154 0.407 -1.175
N 1.210 0.214 0.166
H -0.977 -0.527 2.240
H -1.948 -0.344 -0.284
H -0.445 0.294 -2.496
H 2.079 0.310 0.655

CP(C)COC[N+](=O)[O-]

Bonds of each atom but hydrogen, with their lengths:
C1: P2 1.834, H10 1.089, H11 1.088, H12 1.091
P2: C1 1.834, C3 1.835, C4 1.852
C3: P2 1.835, H13 1.089, H14 1.092, H15 1.090
C4: P2 1.852, O5 1.433, H16 1.092, H17 1.089
O5: C4 1.433, C6 1.364
C6: O5 1.364, N7 1.528, H18 1.085, H19 1.090
N7: C6 1.528, O8 1.219, O9 1.216
O8: N7 1.219
O9: N7 1.216

Double bond: N7=O8

19
CP(C)COC[N+](=O)[O-]
C 0.791 -2.008 1.147
P 1.131 -0.578 0.050
C 2.250 0.399 1.127
C -0.407 0.398 0.387
O -1.533 -0.146 -0.312
C -1.549 0.125 -1.649
N -2.072 1.527 -1.956
O -2.184 1.780 -3.143
O -2.321 2.278 -1.033
H -0.069 -2.554 0.761
H 1.646 -2.681 1.147
H 0.583 -1.692 2.170
H 2.454 1.367 0.671
H 1.827 0.555 2.122
H 3.198 -0.128 1.230
H -0.257 1.445 0.115
H -0.673 0.358 1.442
H -2.246 -0.539 -2.150
H -0.569 0.093 -2.126

CC(=O)Cc1cc(C2CC2)[nH]n1

Bonds of each atom but hydrogen, with their lengths:
C1: C2 1.505, H13 1.086, H14 1.090, H15 1.091
C2: C1 1.505, O3 1.211, C4 1.519
O3: C2 1.211
C4: C2 1.519, C5 1.495, H16 1.090, H17 1.087
C5: C4 1.495, C6 1.412, N12 1.329
C6: C5 1.412, C7 1.379, H18 1.075
C7: C6 1.379, C8 1.473, N11 1.356
C8: C7 1.473, C9 1.511, C10 1.500, H19 1.082
C9: C8 1.511, C10 1.499, H20 1.079, H21 1.079
C10: C8 1.500, C9 1.499, H22 1.079, H23 1.079
N11: C7 1.356, N12 1.348, H24 1.003
N12: C5 1.329, N11 1.348

Double bond: C2=O3
Aromatic bonds: C5:C6, C5:N12, C6:C7, C7:N11, N11:N12

24
CC(=O)Cc1cc(C2CC2)[nH]n1
C 2.131 -0.447 3.043
C 0.738 0.122 3.060
O -0.147 -0.343 3.744
C 0.487 1.309 2.146
C 0.407 0.851 0.725
C -0.594 0.056 0.125
C -0.181 -0.120 -1.179
C -0.775 -0.832 -2.324
C -1.622 -0.066 -3.313
C -2.260 -1.038 -2.367
N 0.997 0.543 -1.280
N 1.379 1.141 -0.134
H 2.161 -1.379 3.599
H 2.461 -0.600 2.016
H 2.815 0.272 3.496
H 1.307 2.023 2.228
H -0.443 1.781 2.454
H -1.481 -0.341 0.585
H -0.170 -1.629 -2.736
H -1.547 -0.338 -4.354
H -1.766 0.985 -3.117
H -2.622 -1.974 -2.763
H -2.836 -0.631 -1.550
H 1.562 0.653 -2.101